# Bonds broken and formed (calculated, isolated molecules, 298.15 K, bond dissociation enthalpies in kJ/mol, from a machine-learned potential, ±2 kJ/mol)

CC(C)(C)C1=NCCO1 + chlorine (ClCl) -> ClC1=NCCO1 + CC(C)(C)Cl; broken C-C in CC(C)(C)C1=NCCO1 443, Cl-Cl in chlorine (ClCl) 242; formed C-Cl in ClC1=NCCO1 405, C-Cl in CC(C)(C)Cl 357; ΔH 685 - 762 = -77 kJ/mol